## Conformers, calculated (gas phase, atoms numbered as in the SMILES, hydrogens last, machine-learned potential, ±0.1 kcal/mol)

### CO[C@@](O)(CC#N)Oc1ccccc1

conformer: shape, ΔE (kcal/mol)
1: C1-O2-C3-O4 56°; O2-C3-O4-H18 -159°; O2-C3-C5-C6 -178°; O2-C3-O8-C9 -72°; C3-O8-C9-C10 -119°, 0.00
2: C1-O2-C3-O4 180°; O2-C3-O4-H18 -33°; O2-C3-C5-C6 -46°; O2-C3-O8-C9 76°; C3-O8-C9-C10 -50°, 1.94
3: C1-O2-C3-O4 57°; O2-C3-O4-H18 -141°; O2-C3-C5-C6 -62°; O2-C3-O8-C9 -67°; C3-O8-C9-C10 -146°, 2.47
4: C1-O2-C3-O4 -63°; O2-C3-O4-H18 -58°; O2-C3-C5-C6 49°; O2-C3-O8-C9 61°; C3-O8-C9-C10 93°, 2.53
5: C1-O2-C3-O4 175°; O2-C3-O4-H18 -48°; O2-C3-C5-C6 -176°; O2-C3-O8-C9 81°; C3-O8-C9-C10 121°, 2.54

### CO[C@@](O)(CC#N)c1ccc(C)cc1

1: C1-O2-C3-O4 -63°; O2-C3-O4-H18 -67°; O2-C3-C5-C6 53°; O2-C3-C8-C9 156°, 0.00
2: C1-O2-C3-O4 61°; O2-C3-O4-H18 60°; O2-C3-C5-C6 -178°; O2-C3-C8-C9 -42°, 0.01
3: C1-O2-C3-O4 -58°; O2-C3-O4-H18 -72°; O2-C3-C5-C6 175°; O2-C3-C8-C9 -28°, 1.05
4: C1-O2-C3-O4 53°; O2-C3-O4-H18 -85°; O2-C3-C5-C6 -63°; O2-C3-C8-C9 156°, 1.72
5: C1-O2-C3-O4 -60°; O2-C3-O4-H18 -65°; O2-C3-C5-C6 -77°; O2-C3-C8-C9 159°, 1.73

### CO[C@@](O)(CC#N)c1ccccc1

1: C1-O2-C3-O4 57°; O2-C3-O4-H17 60°; O2-C3-C5-C6 -67°; O2-C3-C8-C9 141°, 0.00
2: C1-O2-C3-O4 -63°; O2-C3-O4-H17 -66°; O2-C3-C5-C6 53°; O2-C3-C8-C9 156°, 1.43
3: C1-O2-C3-O4 62°; O2-C3-O4-H17 53°; O2-C3-C5-C6 60°; O2-C3-C8-C9 142°, 1.69
4: C1-O2-C3-O4 -58°; O2-C3-O4-H17 -71°; O2-C3-C5-C6 176°; O2-C3-C8-C9 155°, 2.48
5: C1-O2-C3-O4 53°; O2-C3-O4-H17 -85°; O2-C3-C5-C6 -63°; O2-C3-C8-C9 157°, 3.21

### CO[C@@](O)(CC(=O)O)[C@@H]1CO1

1: C1-O2-C3-O4 59°; O2-C3-O4-H15 70°; O2-C3-C5-C6 -61°; C3-C5-C6-O7 -43°; C5-C6-O8-H18 179°; hydrogen bond O4-H···O7 1.94 Å, 0.00
2: C1-O2-C3-O4 61°; O2-C3-O4-H15 -94°; O2-C3-C5-C6 58°; C3-C5-C6-O7 44°; C5-C6-O8-H18 -178°; hydrogen bond O4-H···O11 2.01 Å, 0.18
3: C1-O2-C3-O4 60°; O2-C3-O4-H15 -94°; O2-C3-C5-C6 65°; C3-C5-C6-O7 134°; C5-C6-O8-H18 5°; hydrogen bond O4-H···O11 2.04 Å; hydrogen bond O8-H···O2 1.82 Å, 0.78
4: C1-O2-C3-O4 -59°; O2-C3-O4-H15 -79°; O2-C3-C5-C6 175°; C3-C5-C6-O7 -127°; C5-C6-O8-H18 -10°; hydrogen bond O4-H···O11 2.06 Å; hydrogen bond O8-H···O4 1.87 Å, 0.99

### CO[C@@](O)(CC(=O)O)[C@H]1CO1

1: C1-O2-C3-O4 55°; O2-C3-O4-H15 75°; O2-C3-C5-C6 -64°; C3-C5-C6-O7 -41°; C5-C6-O8-H18 179°; hydrogen bond O4-H···O7 1.90 Å, 0.00
2: C1-O2-C3-O4 56°; O2-C3-O4-H15 145°; O2-C3-C5-C6 -171°; C3-C5-C6-O7 52°; C5-C6-O8-H18 180°; hydrogen bond O4-H···O7 1.88 Å, 2.11
3: C1-O2-C3-O4 57°; O2-C3-O4-H15 74°; O2-C3-C5-C6 -53°; C3-C5-C6-O7 125°; C5-C6-O8-H18 179°, 2.33
4: C1-O2-C3-O4 -53°; O2-C3-O4-H15 -73°; O2-C3-C5-C6 55°; C3-C5-C6-O7 69°; C5-C6-O8-H18 179°; hydrogen bond O4-H···O11 2.23 Å, 2.69
5: C1-O2-C3-O4 38°; O2-C3-O4-H15 70°; O2-C3-C5-C6 -52°; C3-C5-C6-O7 128°; C5-C6-O8-H18 179°, 4.17

### CO[C@@](O)(CC(=O)O)C[Si](C)(C)C

1: C1-O2-C3-O4 56°; O2-C3-O4-H17 68°; O2-C3-C5-C6 -61°; C3-C5-C6-O7 -40°; C5-C6-O8-H20 179°; hydrogen bond O4-H···O7 1.92 Å, 0.00
2: C1-O2-C3-O4 -54°; O2-C3-O4-H17 -70°; O2-C3-C5-C6 53°; C3-C5-C6-O7 74°; C5-C6-O8-H20 179°, 1.61
3: C1-O2-C3-O4 -56°; O2-C3-O4-H17 166°; O2-C3-C5-C6 180°; C3-C5-C6-O7 38°; C5-C6-O8-H20 -178°; hydrogen bond O4-H···O7 1.96 Å, 1.75
4: C1-O2-C3-O4 -179°; O2-C3-O4-H17 70°; O2-C3-C5-C6 -53°; C3-C5-C6-O7 -52°; C5-C6-O8-H20 -179°; hydrogen bond O4-H···O7 1.99 Å, 2.05
5: C1-O2-C3-O4 65°; O2-C3-O4-H17 59°; O2-C3-C5-C6 65°; C3-C5-C6-O7 139°; C5-C6-O8-H20 3°; hydrogen bond O8-H···O2 1.78 Å, 2.15